Computed positions (Å), molecules relaxed and distorted. Atoms in the order of the SMILES, hydrogens last

C=C[C@H](S)O/C=C\CO

2.528 eV higher:
atom x y z
C1 0.245 2.512 1.141
C2 -0.729 2.448 0.238
C3 -1.061 1.230 -0.559
S4 -2.786 0.709 -0.248
O5 -0.101 0.553 -0.038
C6 -0.172 -0.867 -1.101
C7 0.664 -1.896 -0.958
C8 1.699 -2.000 0.112
O9 1.445 -3.098 0.986
H10 0.881 1.663 1.343
H11 0.420 3.423 1.692
H12 -1.365 3.301 0.042
H13 -1.057 1.463 -1.628
H14 -2.674 0.722 1.086
H15 -0.936 -0.844 -1.869
H16 0.556 -2.723 -1.646
H17 1.762 -1.065 0.671
H18 2.677 -2.201 -0.321
H19 0.545 -3.006 1.303

Relaxed:
atom x y z
C1 0.245 2.512 1.141
C2 -0.729 2.448 0.238
C3 -1.061 1.230 -0.559
S4 -2.786 0.709 -0.248
O5 -0.117 0.225 -0.283
C6 -0.172 -0.867 -1.101
C7 0.664 -1.896 -0.958
C8 1.699 -2.000 0.112
O9 1.445 -3.098 0.986
H10 0.881 1.663 1.343
H11 0.420 3.423 1.692
H12 -1.365 3.301 0.042
H13 -1.057 1.463 -1.628
H14 -2.674 0.722 1.086
H15 -0.936 -0.844 -1.869
H16 0.556 -2.723 -1.646
H17 1.762 -1.065 0.671
H18 2.677 -2.201 -0.321
H19 0.545 -3.006 1.303

C=C(C=O)CO/C=C\c1ccc(N)cc1

Relaxed:
atom x y z
C1 0.781 2.320 -1.396
C2 2.110 2.234 -1.291
C3 2.945 3.281 -1.904
O4 4.156 3.276 -1.863
C5 2.836 1.133 -0.573
O6 1.956 0.136 -0.091
C7 1.558 -0.760 -1.037
C8 0.424 -1.468 -0.956
C9 -0.634 -1.404 0.048
C10 -0.556 -0.655 1.231
C11 -1.612 -0.627 2.130
C12 -2.784 -1.346 1.889
N13 -3.866 -1.265 2.767
C14 -2.869 -2.102 0.718
C15 -1.812 -2.128 -0.177
H16 0.123 1.578 -0.964
H17 0.335 3.151 -1.926
H18 2.393 4.090 -2.413
H19 3.593 0.698 -1.231
H20 3.357 1.538 0.294
H21 2.243 -0.891 -1.867
H22 0.272 -2.172 -1.765
H23 0.340 -0.099 1.453
H24 -1.527 -0.039 3.036
H25 -4.478 -2.063 2.745
H26 -3.614 -1.025 3.711
H27 -3.769 -2.667 0.509
H28 -1.900 -2.723 -1.077

0.785 eV higher:
atom x y z
C1 0.794 2.357 -1.411
C2 2.130 2.222 -1.273
C3 2.955 3.294 -1.921
O4 4.177 3.298 -1.814
C5 2.852 1.150 -0.568
O6 1.961 0.149 -0.068
C7 1.587 -0.732 -1.063
C8 0.402 -1.509 -0.930
C9 -0.663 -1.424 -0.001
C10 -0.518 -0.654 1.237
C11 -1.595 -0.646 2.123
C12 -2.760 -1.349 1.871
N13 -3.891 -1.259 2.750
C14 -2.882 -2.081 0.695
C15 -1.778 -2.155 -0.168
H16 0.107 1.590 -1.001
H17 0.340 3.171 -1.931
H18 2.392 4.080 -2.439
H19 3.606 0.674 -1.229
H20 3.344 1.542 0.284
H21 2.209 -0.886 -1.862
H22 0.302 -2.191 -1.713
H23 0.328 -0.091 1.483
H24 -1.487 -0.016 3.034
H25 -4.498 -2.094 2.738
H26 -3.640 -0.985 3.738
H27 -3.772 -2.651 0.518
H28 -1.907 -2.724 -1.071

O=C(O)/C=C(/Cl)C1CC1

Relaxed:
atom x y z
O1 -2.299 -0.722 0.391
C2 -1.638 -0.822 1.398
O3 -2.165 -1.292 2.550
C4 -0.221 -0.485 1.595
C5 0.584 -0.005 0.633
Cl6 2.229 0.315 1.089
C7 0.234 0.280 -0.761
C8 1.234 0.039 -1.871
C9 0.873 1.437 -1.497
H10 -3.089 -1.490 2.357
H11 0.172 -0.650 2.586
H12 -0.799 0.071 -0.984
H13 2.213 -0.314 -1.586
H14 0.836 -0.374 -2.784
H15 1.611 2.015 -0.965
H16 0.223 1.996 -2.151

7.696 eV higher:
atom x y z
O1 -2.414 -0.690 0.403
C2 -1.519 -0.799 1.469
O3 -2.022 -1.346 2.592
C4 -0.333 -0.397 1.709
C5 0.530 0.215 0.631
Cl6 2.320 0.377 0.971
C7 0.088 0.273 -0.910
C8 1.356 -0.057 -2.077
C9 0.644 1.500 -1.498
H10 -3.235 -1.381 2.232
H11 0.077 -0.567 2.539
H12 -0.738 -0.024 -1.045
H13 2.217 -0.290 -1.694
H14 0.843 -0.479 -2.797
H15 1.627 2.060 -0.910
H16 0.088 2.092 -2.299

C=C/C=C(/OC(F)(F)F)C(=O)CCO

Relaxed:
atom x y z
C1 -3.669 -0.852 -1.256
C2 -2.563 -0.349 -0.690
C3 -1.282 -0.994 -0.885
C4 -0.091 -0.610 -0.391
O5 1.027 -1.421 -0.654
C6 1.638 -1.214 -1.838
F7 0.879 -1.570 -2.874
F8 2.739 -1.938 -1.857
F9 1.965 0.068 -2.021
C10 0.184 0.523 0.531
O11 -0.671 1.360 0.760
C12 1.536 0.567 1.200
C13 1.658 1.748 2.145
O14 0.741 1.674 3.218
H15 -4.632 -0.384 -1.117
H16 -3.628 -1.740 -1.874
H17 -2.602 0.542 -0.083
H18 -1.280 -1.893 -1.491
H19 1.683 -0.374 1.736
H20 2.312 0.607 0.432
H21 2.652 1.755 2.586
H22 1.529 2.680 1.588
H23 -0.129 1.813 2.836

0.533 eV higher:
atom x y z
C1 -3.711 -0.862 -1.268
C2 -2.579 -0.316 -0.713
C3 -1.283 -0.989 -0.897
C4 -0.060 -0.606 -0.392
O5 1.048 -1.428 -0.630
C6 1.628 -1.234 -1.798
F7 0.875 -1.565 -2.913
F8 2.740 -1.929 -1.849
F9 1.956 -0.009 -2.050
C10 0.187 0.542 0.532
O11 -0.668 1.365 0.755
C12 1.506 0.592 1.204
C13 1.630 1.727 2.159
O14 0.730 1.630 3.218
H15 -4.637 -0.402 -1.110
H16 -3.589 -1.725 -1.859
H17 -2.559 0.542 -0.056
H18 -1.266 -1.877 -1.541
H19 1.693 -0.366 1.724
H20 2.356 0.585 0.374
H21 2.639 1.730 2.587
H22 1.525 2.695 1.591
H23 -0.136 1.839 2.812

C=C[C@H](OC(F)(F)F)S/C=C/[C@@H]1CO1

0.166 eV higher:
atom x y z
C1 -0.799 -3.315 -2.184
C2 -1.468 -2.311 -1.624
C3 -0.852 -1.404 -0.613
O4 -1.657 -1.379 0.593
C5 -1.199 -2.138 1.598
F6 -2.070 -2.082 2.588
F7 -0.016 -1.706 2.059
F8 -1.027 -3.416 1.254
S9 -0.810 0.267 -1.290
C10 0.050 1.083 -0.001
C11 0.911 2.075 -0.238
C12 1.529 2.851 0.848
C13 1.919 4.250 0.649
O14 2.903 3.217 0.646
H15 -1.260 -3.951 -2.925
H16 0.328 -3.548 -1.884
H17 -2.496 -2.099 -1.886
H18 0.159 -1.715 -0.361
H19 -0.214 0.795 1.010
H20 1.179 2.352 -1.251
H21 1.303 2.525 1.857
H22 1.738 4.712 -0.315
H23 1.952 4.916 1.501

Relaxed:
atom x y z
C1 -0.799 -3.315 -2.184
C2 -1.468 -2.311 -1.624
C3 -0.852 -1.404 -0.613
O4 -1.657 -1.379 0.593
C5 -1.199 -2.138 1.598
F6 -2.070 -2.082 2.588
F7 -0.016 -1.706 2.059
F8 -1.027 -3.416 1.254
S9 -0.810 0.267 -1.290
C10 0.050 1.083 -0.001
C11 0.911 2.075 -0.238
C12 1.529 2.851 0.848
C13 1.919 4.250 0.649
O14 2.903 3.217 0.646
H15 -1.260 -3.951 -2.925
H16 0.226 -3.527 -1.911
H17 -2.496 -2.099 -1.886
H18 0.159 -1.715 -0.361
H19 -0.214 0.795 1.010
H20 1.179 2.352 -1.251
H21 1.303 2.525 1.857
H22 1.738 4.712 -0.315
H23 1.952 4.916 1.501

COC(CC1CC1)(OC)[S@](C)=O

Relaxed:
atom x y z
C1 1.870 -1.272 1.378
O2 0.827 -0.344 1.684
C3 -0.024 0.036 0.646
C4 0.707 0.310 -0.663
C5 -0.178 0.903 -1.726
C6 -0.899 -0.008 -2.680
C7 0.265 0.813 -3.159
O8 -0.792 1.097 1.109
C9 -0.060 2.274 1.433
S10 -1.342 -1.254 0.300
C11 -1.710 -1.609 2.015
O12 -0.619 -2.440 -0.246
H13 2.287 -1.562 2.337
H14 2.651 -0.801 0.780
H15 1.482 -2.146 0.862
H16 1.120 -0.631 -1.027
H17 1.550 0.971 -0.442
H18 -0.704 1.805 -1.443
H19 -0.750 -1.070 -2.555
H20 -1.890 0.281 -2.998
H21 1.191 0.297 -3.361
H22 0.063 1.655 -3.804
H23 -0.780 2.965 1.857
H24 0.718 2.057 2.163
H25 0.385 2.722 0.543
H26 -0.810 -1.967 2.506
H27 -2.077 -0.700 2.485
H28 -2.480 -2.377 2.006

0.231 eV higher:
atom x y z
C1 1.870 -1.272 1.378
O2 0.827 -0.344 1.684
C3 -0.024 0.036 0.646
C4 0.707 0.310 -0.663
C5 -0.178 0.903 -1.726
C6 -0.899 -0.008 -2.680
C7 0.265 0.813 -3.159
O8 -0.792 1.097 1.109
C9 -0.060 2.274 1.433
S10 -1.342 -1.254 0.300
C11 -1.639 -1.638 2.055
O12 -0.619 -2.440 -0.246
H13 2.287 -1.562 2.337
H14 2.651 -0.801 0.780
H15 1.482 -2.146 0.862
H16 1.120 -0.631 -1.027
H17 1.550 0.971 -0.442
H18 -0.704 1.805 -1.443
H19 -0.750 -1.070 -2.555
H20 -1.890 0.281 -2.998
H21 1.191 0.297 -3.361
H22 0.063 1.655 -3.804
H23 -0.780 2.965 1.857
H24 0.718 2.057 2.163
H25 0.385 2.722 0.543
H26 -0.810 -1.967 2.506
H27 -2.077 -0.700 2.485
H28 -2.480 -2.377 2.006